Calculated reaction enthalpies from bond strengths (gas phase, 298.15 K, bond dissociation enthalpies in kcal/mol, from a machine-learned potential, ±0.6 kcal/mol):

COC(=O)C(C#N)NC(=O)c1ccccc1 + hydrogen ([H][H]) -> benzaldehyde (O=Cc1ccccc1) + COC(=O)C(N)C#N
Broken: C-N in COC(=O)C(C#N)NC(=O)c1ccccc1 97.4, H-H in hydrogen ([H][H]) 104.1
Formed: C-H in benzaldehyde (O=Cc1ccccc1) 90.9, N-H in COC(=O)C(N)C#N 103.3
ΔH = 201.5 - 194.2 = 7.3 kcal/mol

COC(=O)C(Cl)NC(=O)c1ccccc1 + methane (C) -> COC(=O)C(C)(Cl)NC(=O)c1ccccc1 + hydrogen ([H][H])
Broken: C-H in COC(=O)C(Cl)NC(=O)c1ccccc1 89.2, C-H in methane (C) 104.7
Formed: C-C in COC(=O)C(C)(Cl)NC(=O)c1ccccc1 79.8, H-H in hydrogen ([H][H]) 104.1
ΔH = 193.9 - 183.9 = 10.0 kcal/mol

COC(=O)C(NC(=O)c1ccccc1)C(F)(F)F + hydrogen chloride (Cl) -> chloromethane (CCl) + O=C(NC(C(=O)O)C(F)(F)F)c1ccccc1
Broken: C-O in COC(=O)C(NC(=O)c1ccccc1)C(F)(F)F 90.8, Cl-H in hydrogen chloride (Cl) 103.0
Formed: C-Cl in chloromethane (CCl) 83.6, O-H in O=C(NC(C(=O)O)C(F)(F)F)c1ccccc1 111.8
ΔH = 193.8 - 195.4 = -1.6 kcal/mol

COC(=O)C(NC(=O)c1ccccc1)S(C)(=O)=O + chloromethane (CCl) -> methyl acetate (COC(C)=O) + CS(=O)(=O)C(Cl)NC(=O)c1ccccc1
Broken: C-C in COC(=O)C(NC(=O)c1ccccc1)S(C)(=O)=O 82.6, C-Cl in chloromethane (CCl) 83.6
Formed: C-C in methyl acetate (COC(C)=O) 94.5, C-Cl in CS(=O)(=O)C(Cl)NC(=O)c1ccccc1 72.5
ΔH = 166.2 - 167.0 = -0.8 kcal/mol

COC(=O)C(O)NC(=O)c1ccccc1 + water (O) -> methanol (CO) + O=C(NC(O)C(=O)O)c1ccccc1
Broken: C-O in COC(=O)C(O)NC(=O)c1ccccc1 87.7, O-H in water (O) 118.6
Formed: C-O in methanol (CO) 91.8, O-H in O=C(NC(O)C(=O)O)c1ccccc1 114.3
ΔH = 206.3 - 206.1 = 0.2 kcal/mol